Calculated conformers (gas phase, atoms numbered as in the SMILES, hydrogens last, machine-learned potential, ±0.004 eV):

**CC(C)CC(=O)CO**

conformer	shape	energy above the lowest (eV)
1	C1-C2-C4-C5 -65°; C2-C4-C5-O6 -31°; C4-C5-C7-O8 175°; C5-C7-O8-H20 3°; hydrogen bond O8-H···O6 2.02 Å	0.000
2	C1-C2-C4-C5 175°; C2-C4-C5-O6 -57°; C4-C5-C7-O8 -179°; C5-C7-O8-H20 0°; hydrogen bond O8-H···O6 2.02 Å	0.005
3	C1-C2-C4-C5 67°; C2-C4-C5-O6 -73°; C4-C5-C7-O8 -177°; C5-C7-O8-H20 -3°; hydrogen bond O8-H···O6 2.02 Å	0.050
4	C1-C2-C4-C5 63°; C2-C4-C5-O6 1°; C4-C5-C7-O8 -179°; C5-C7-O8-H20 -1°; hydrogen bond O8-H···O6 2.00 Å	0.068
5	C1-C2-C4-C5 151°; C2-C4-C5-O6 -127°; C4-C5-C7-O8 177°; C5-C7-O8-H20 2°; hydrogen bond O8-H···O6 1.99 Å	0.122

**O=C[C@]1(C(F)F)CCC[C@H]1NS(=O)(=O)c1cc(Cl)ccn1**

conformer	shape	energy above the lowest (eV)
1	O1-C2-C3-C4 -165°; C2-C3-C4-F5 -60°; C9-C10-N11-S12 -159°; C10-N11-S12-O13 -56°; N11-S12-C15-C16 -128°	0.000
2	O1-C2-C3-C4 24°; C2-C3-C4-F5 67°; C9-C10-N11-S12 -133°; C10-N11-S12-O13 25°; N11-S12-C15-C16 -127°	0.065
3	O1-C2-C3-C4 151°; C2-C3-C4-F5 177°; C9-C10-N11-S12 -153°; C10-N11-S12-O13 -157°; N11-S12-C15-C16 127°	0.077
4	O1-C2-C3-C4 -131°; C2-C3-C4-F5 -70°; C9-C10-N11-S12 -129°; C10-N11-S12-O13 174°; N11-S12-C15-C16 -133°	0.149
5	O1-C2-C3-C4 113°; C2-C3-C4-F5 168°; C9-C10-N11-S12 -138°; C10-N11-S12-O13 -24°; N11-S12-C15-C16 128°	0.153

**O=C[C@]1(C(F)F)CCC[C@@H]1NS(=O)(=O)c1cc(Cl)ccn1**

conformer	shape	energy above the lowest (eV)
1	O1-C2-C3-C4 -176°; C2-C3-C4-F5 -175°; C9-C10-N11-S12 167°; C10-N11-S12-O13 27°; N11-S12-C15-C16 -116°	0.000
2	O1-C2-C3-C4 -134°; C2-C3-C4-F5 -53°; C9-C10-N11-S12 90°; C10-N11-S12-O13 177°; N11-S12-C15-C16 130°; hydrogen bond N11-H···O1 2.24 Å	0.007
3	O1-C2-C3-C4 -133°; C2-C3-C4-F5 -171°; C9-C10-N11-S12 91°; C10-N11-S12-O13 179°; N11-S12-C15-C16 126°; hydrogen bond N11-H···O1 2.25 Å	0.007
4	O1-C2-C3-C4 -50°; C2-C3-C4-F5 -66°; C9-C10-N11-S12 100°; C10-N11-S12-O13 -46°; N11-S12-C15-C16 -130°; hydrogen bond N11-H···O1 2.10 Å	0.040
5	O1-C2-C3-C4 -141°; C2-C3-C4-F5 -66°; C9-C10-N11-S12 92°; C10-N11-S12-O13 177°; N11-S12-C15-C16 129°	0.058

**COCC1=C[C@H]1C(C)C**

conformer	shape	energy above the lowest (eV)
1	C1-O2-C3-C4 -72°; O2-C3-C4-C5 -5°; C5-C6-C7-C8 28°	0.000
2	C1-O2-C3-C4 -72°; O2-C3-C4-C5 -5°; C5-C6-C7-C8 -91°	0.003
3	C1-O2-C3-C4 72°; O2-C3-C4-C5 2°; C5-C6-C7-C8 151°	0.004
4	C1-O2-C3-C4 72°; O2-C3-C4-C5 2°; C5-C6-C7-C8 27°	0.007
5	C1-O2-C3-C4 -180°; O2-C3-C4-C5 0°; C5-C6-C7-C8 148°	0.015

**O=C(N[C@H]1CC[C@H]2CCCCC[C@H]2CNC1)C1CNC1**

conformer	shape	energy above the lowest (eV)
1	O1-C2-N3-C4 -4°; C2-N3-C4-C5 163°; O1-C2-C17-C18 61°	0.000
2	O1-C2-N3-C4 -3°; C2-N3-C4-C5 162°; O1-C2-C17-C18 -47°	0.019
3	O1-C2-N3-C4 0°; C2-N3-C4-C5 157°; O1-C2-C17-C18 -24°	0.039
4	O1-C2-N3-C4 -5°; C2-N3-C4-C5 158°; O1-C2-C17-C18 -20°	0.050
5	O1-C2-N3-C4 0°; C2-N3-C4-C5 161°; O1-C2-C17-C18 -132°; hydrogen bond N3-H···N19 2.19 Å	0.068

**O=C(N[C@H]1CC[C@@H]2CCCCC[C@H]2CNC1)C1CNC1**

conformer	shape	energy above the lowest (eV)
1	O1-C2-N3-C4 1°; C2-N3-C4-C5 158°; O1-C2-C17-C18 -49°	0.000
2	O1-C2-N3-C4 -2°; C2-N3-C4-C5 157°; O1-C2-C17-C18 -133°	0.059
3	O1-C2-N3-C4 174°; C2-N3-C4-C5 145°; O1-C2-C17-C18 1°	0.138
4	O1-C2-N3-C4 168°; C2-N3-C4-C5 142°; O1-C2-C17-C18 0°	0.210